Electron affinities of radicals, computed (isolated molecules, 298.15 K, ±0.5 kcal/mol)

radical: anion; electron affinity (kcal/mol)
- [CH2]S(=O)(=O)C=CCCC: [CH2-]S(=O)(=O)C=CCCC; 52.3
- [NH]C(=O)C1CCCCO1: [NH-]C(=O)C1CCCCO1; 68.3